## Calculated bonds broken and formed (isolated molecules, 298.15 K, bond dissociation enthalpies in kJ/mol, ±2 kJ/mol)

NC1CCC1CC=NO + F (hydrogen fluoride) → ON=CCF + NC1CCC1 (aminocyclobutane): ΔH 70 kJ/mol
  broken: C-C in NC1CCC1CC=NO 324, F-H in F (hydrogen fluoride) 570
  formed: C-F in ON=CCF 402, C-H in NC1CCC1 (aminocyclobutane) 422